Calculated positions (Å), relaxed molecules. Atoms in the order of the SMILES, hydrogens last

21
C8H11NO
C -0.567 0.826 -3.432
C -0.306 1.073 -2.282
C 0.006 1.346 -0.881
C -0.677 0.361 0.045
N -0.301 -0.805 0.361
C 0.928 -1.309 -0.219
C 2.140 -1.033 0.623
C 2.158 -0.302 1.736
O -1.811 0.890 0.537
C -2.567 0.028 1.388
H -0.800 0.615 -4.446
H -0.330 2.348 -0.617
H 1.083 1.298 -0.724
H 0.822 -2.391 -0.321
H 1.103 -0.928 -1.231
H 3.059 -1.480 0.262
H 1.257 0.146 2.128
H 3.077 -0.152 2.284
H -1.986 -0.244 2.266
H -2.842 -0.881 0.856
H -3.447 0.596 1.666

Bonds of each atom but hydrogen, with their lengths:
C1: C2 1.205, H11 1.062
C2: C1 1.205, C3 1.461
C3: C2 1.461, C4 1.515, H12 1.089, H13 1.089
C4: C3 1.515, N5 1.265, O9 1.345
N5: C4 1.265, C6 1.449
C6: N5 1.449, C7 1.501, H14 1.092, H15 1.095
C7: C6 1.501, C8 1.332, H16 1.084
C8: C7 1.332, H17 1.080, H18 1.080
O9: C4 1.345, C10 1.428
C10: O9 1.428, H19 1.087, H20 1.089, H21 1.084

Double bonds: C4=N5, C7=C8
Triple bond: C1#C2

C4=N5 E: O9 and C6 on opposite sides

SMILES: C#CC/C(=N\CC=C)OC


15
C4H4BF3O3
O -1.259 3.159 -0.881
B -0.928 1.878 -0.575
O -1.715 1.171 0.277
C 0.376 1.280 -1.252
C 0.688 -0.067 -0.784
C 0.862 -1.166 -0.333
O 1.114 -2.399 0.084
C 0.794 -2.632 1.397
F 1.058 -3.895 1.635
F -0.491 -2.400 1.632
F 1.502 -1.870 2.214
H -2.063 3.437 -0.437
H -1.383 0.281 0.426
H 1.216 1.950 -1.070
H 0.228 1.270 -2.334

Bonds of each atom but hydrogen, with their lengths:
O1: B2 1.358, H12 0.960
B2: O1 1.358, O3 1.358, C4 1.586
O3: B2 1.358, H13 0.962
C4: B2 1.586, C5 1.460, H14 1.090, H15 1.092
C5: C4 1.460, C6 1.201
C6: C5 1.201, O7 1.326
O7: C6 1.326, C8 1.371
C8: O7 1.371, F9 1.312, F10 1.327, F11 1.323
F9: C8 1.312
F10: C8 1.327
F11: C8 1.323

Triple bond: C5#C6

SMILES: OB(O)CC#COC(F)(F)F